Isomers, calculated (isolated molecules, 298.15 K):

C8H12O3S (±0.01 eV)

isomer                               ΔH relative to the lowest isomer listed (eV)
C[S@@](=O)[C@@H]1C=CCC[C@H]1C(=O)O   0.000
C[S@@](=O)[C@H]1C=CCC[C@@H]1C(=O)O   0.001
C[S@@](=O)[C@H]1C=CCC[C@H]1C(=O)O    0.097
C[S@@](=O)[C@@H]1C=CCC[C@@H]1C(=O)O  0.103

C7H14O3S (±0.009 eV)

isomer                          ΔH relative to the lowest isomer listed (eV)
CS(=O)(=O)[C@H]1C[C@@H](CCO)C1  0.000
CS(=O)(=O)[C@H]1C[C@H](CCO)C1   0.073

C6H9ClOS (±0.008 eV)

isomer                     ΔH relative to the lowest isomer listed (eV)
O=C1[C@@H](CCl)CC[C@H]1S   0.000
O=C1[C@@H](CCl)CC[C@@H]1S  0.010

C7H9NO2 (±0.009 eV)

isomer                      ΔH relative to the lowest isomer listed (eV)
C#C[C@@H]1C(=O)N[C@@H]1COC  0.000
C#C[C@@H]1C(=O)N[C@H]1COC   0.010

C9H10N3OP (±0.03 eV)

isomer                      ΔH relative to the lowest isomer listed (eV)
C#CNCc1nc([P@@](C)CC#N)co1  0.000
CP(C)c1nccc(C#C/C=N\O)n1    0.702

C17H22Si (±0.03 eV)

isomer                                  ΔH relative to the lowest isomer listed (eV)
Cc1ccc(Cc2cccc([Si](C)(C)C)c2)cc1       0.000
Cc1ccc([C@@H](c2ccccc2)[Si](C)(C)C)cc1  0.046
C[C@@H](C[Si](C)(C)c1ccccc1)c1ccccc1    0.180

C18H25NOS2 (±0.014 eV)

isomer                                                 ΔH relative to the lowest isomer listed (eV)
CS[C@@H]1CCC[C@@H](NC(=O)c2ccccc2)[C@H]2SCCC[C@@H]21   0.000
CS[C@@H]1CCC[C@@H](NC(=O)c2ccccc2)[C@@H]2SCCC[C@@H]21  0.038
CS[C@@H]1CCC[C@H](NC(=O)c2ccccc2)[C@@H]2SCCC[C@H]21    0.070
CS[C@@H]1CCC[C@H](NC(=O)c2ccccc2)[C@H]2SCCC[C@@H]21    0.077

C6H9NO2 (±0.008 eV)

isomer              ΔH relative to the lowest isomer listed (eV)
C/C=C/C(=O)CC(N)=O  0.000
C/C=C\C(=O)CC(N)=O  0.110